Computed bond strengths (isolated molecules, 298.15 K, from a machine-learned potential, ±0.5 kcal/mol)

CON1CCC(C2CC2)C1

{"bond": "N-O", "radicals_formed": "C[O] + C1CC(C2CC2)C[N]1", "bond_dissociation_enthalpy_kcal_per_mol": 51.7}
{"bond": "C-O", "radicals_formed": "[CH3] + [O]N1CCC(C2CC2)C1", "bond_dissociation_enthalpy_kcal_per_mol": 52.9}
{"bond": "C-H", "radicals_formed": "CON1[CH]CC(C2CC2)C1 + [H]", "bond_dissociation_enthalpy_kcal_per_mol": 93.0}
{"bond": "C-H", "radicals_formed": "CON1[CH]C(C2CC2)CC1 + [H]", "bond_dissociation_enthalpy_kcal_per_mol": 93.4}
{"bond": "C-H", "radicals_formed": "CON1CC[C](C2CC2)C1 + [H]", "bond_dissociation_enthalpy_kcal_per_mol": 94.5}
{"bond": "C-H", "radicals_formed": "[CH2]ON1CCC(C2CC2)C1 + [H]", "bond_dissociation_enthalpy_kcal_per_mol": 96.1}
{"bond": "C-C", "radicals_formed": "CON1C[CH]CC1 + [CH]1CC1", "bond_dissociation_enthalpy_kcal_per_mol": 96.4}
{"bond": "C-H", "radicals_formed": "CON1C[CH]C(C2CC2)C1 + [H]", "bond_dissociation_enthalpy_kcal_per_mol": 98.0}
{"bond": "C-H", "radicals_formed": "CON1CCC([C]2CC2)C1 + [H]", "bond_dissociation_enthalpy_kcal_per_mol": 106.0}
{"bond": "C-H", "radicals_formed": "CON1CCC(C2[CH]C2)C1 + [H]", "bond_dissociation_enthalpy_kcal_per_mol": 108.6}

COc1ccc2ccc(C(C)=O)cc2n1

{"bond": "C-O", "radicals_formed": "[CH3] + CC(=O)c1ccc2ccc([O])nc2c1", "bond_dissociation_enthalpy_kcal_per_mol": 74.8}
{"bond": "C-C", "radicals_formed": "COc1ccc2ccc([C]=O)cc2n1 + [CH3]", "bond_dissociation_enthalpy_kcal_per_mol": 85.2}
{"bond": "C-H", "radicals_formed": "[CH2]C(=O)c1ccc2ccc(OC)nc2c1 + [H]", "bond_dissociation_enthalpy_kcal_per_mol": 96.6}
{"bond": "C-C", "radicals_formed": "COc1ccc2cc[c]cc2n1 + C[C]=O", "bond_dissociation_enthalpy_kcal_per_mol": 98.1}
{"bond": "C-H", "radicals_formed": "[CH2]Oc1ccc2ccc(C(C)=O)cc2n1 + [H]", "bond_dissociation_enthalpy_kcal_per_mol": 98.6}
{"bond": "C-O", "radicals_formed": "C[O] + CC(=O)c1ccc2cc[c]nc2c1", "bond_dissociation_enthalpy_kcal_per_mol": 105.3}
{"bond": "C-H", "radicals_formed": "COc1ccc2[c]cc(C(C)=O)cc2n1 + [H]", "bond_dissociation_enthalpy_kcal_per_mol": 112.7}
{"bond": "C-H", "radicals_formed": "COc1c[c]c2ccc(C(C)=O)cc2n1 + [H]", "bond_dissociation_enthalpy_kcal_per_mol": 113.1}
{"bond": "C-H", "radicals_formed": "COc1ccc2c[c]c(C(C)=O)cc2n1 + [H]", "bond_dissociation_enthalpy_kcal_per_mol": 113.3}
{"bond": "C-H", "radicals_formed": "COc1ccc2ccc(C(C)=O)[c]c2n1 + [H]", "bond_dissociation_enthalpy_kcal_per_mol": 113.8}
{"bond": "C-H", "radicals_formed": "COc1[c]cc2ccc(C(C)=O)cc2n1 + [H]", "bond_dissociation_enthalpy_kcal_per_mol": 114.6}

CC(CC(=O)O)OC(=O)CS

{"bond": "C-S", "radicals_formed": "[CH2]C(=O)OC(C)CC(=O)O + [SH]", "bond_dissociation_enthalpy_kcal_per_mol": 69.5}
{"bond": "C-H", "radicals_formed": "CC(CC(=O)O)OC(=O)[CH]S + [H]", "bond_dissociation_enthalpy_kcal_per_mol": 84.2}
{"bond": "C-C", "radicals_formed": "C[CH]OC(=O)CS + [CH2]C(=O)O", "bond_dissociation_enthalpy_kcal_per_mol": 85.6}
{"bond": "C-C", "radicals_formed": "CC(CC(=O)O)O[C]=O + [CH2]S", "bond_dissociation_enthalpy_kcal_per_mol": 85.6}
{"bond": "S-H", "radicals_formed": "CC(CC(=O)O)OC(=O)C[S] + [H]", "bond_dissociation_enthalpy_kcal_per_mol": 87.8}
{"bond": "C-O", "radicals_formed": "C[CH]CC(=O)O + [O]C(=O)CS", "bond_dissociation_enthalpy_kcal_per_mol": 90.7}
{"bond": "C-C", "radicals_formed": "[CH3] + O=C(O)C[CH]OC(=O)CS", "bond_dissociation_enthalpy_kcal_per_mol": 91.5}
{"bond": "C-C", "radicals_formed": "[CH2]C(C)OC(=O)CS + O=[C]O", "bond_dissociation_enthalpy_kcal_per_mol": 93.6}
{"bond": "C-H", "radicals_formed": "CC([CH]C(=O)O)OC(=O)CS + [H]", "bond_dissociation_enthalpy_kcal_per_mol": 96.0}
{"bond": "C-H", "radicals_formed": "C[C](CC(=O)O)OC(=O)CS + [H]", "bond_dissociation_enthalpy_kcal_per_mol": 98.8}
{"bond": "C-O", "radicals_formed": "CC([O])CC(=O)O + O=[C]CS", "bond_dissociation_enthalpy_kcal_per_mol": 100.6}
{"bond": "C-H", "radicals_formed": "[CH2]C(CC(=O)O)OC(=O)CS + [H]", "bond_dissociation_enthalpy_kcal_per_mol": 103.2}
{"bond": "C-O", "radicals_formed": "CC(C[C]=O)OC(=O)CS + [OH]", "bond_dissociation_enthalpy_kcal_per_mol": 109.7}
{"bond": "O-H", "radicals_formed": "CC(CC([O])=O)OC(=O)CS + [H]", "bond_dissociation_enthalpy_kcal_per_mol": 110.3}

NCC(CO)C(F)(F)F

{"bond": "C-C", "radicals_formed": "[CH2]N + OC[CH]C(F)(F)F", "bond_dissociation_enthalpy_kcal_per_mol": 86.5}
{"bond": "C-N", "radicals_formed": "[NH2] + [CH2]C(CO)C(F)(F)F", "bond_dissociation_enthalpy_kcal_per_mol": 88.1}
{"bond": "C-C", "radicals_formed": "NC[CH]C(F)(F)F + [CH2]O", "bond_dissociation_enthalpy_kcal_per_mol": 89.4}
{"bond": "C-H", "radicals_formed": "NCC([CH]O)C(F)(F)F + [H]", "bond_dissociation_enthalpy_kcal_per_mol": 93.0}
{"bond": "C-H", "radicals_formed": "N[CH]C(CO)C(F)(F)F + [H]", "bond_dissociation_enthalpy_kcal_per_mol": 93.1}
{"bond": "C-O", "radicals_formed": "[CH2]C(CN)C(F)(F)F + [OH]", "bond_dissociation_enthalpy_kcal_per_mol": 96.3}
{"bond": "C-H", "radicals_formed": "NC[C](CO)C(F)(F)F + [H]", "bond_dissociation_enthalpy_kcal_per_mol": 99.7}
{"bond": "C-C", "radicals_formed": "NC[CH]CO + F[C](F)F", "bond_dissociation_enthalpy_kcal_per_mol": 100.2}
{"bond": "N-H", "radicals_formed": "[NH]CC(CO)C(F)(F)F + [H]", "bond_dissociation_enthalpy_kcal_per_mol": 100.4}
{"bond": "O-H", "radicals_formed": "NCC(C[O])C(F)(F)F + [H]", "bond_dissociation_enthalpy_kcal_per_mol": 107.1}
{"bond": "C-F", "radicals_formed": "NCC(CO)[C](F)F + [F]", "bond_dissociation_enthalpy_kcal_per_mol": 127.1}